## Calculated conformers (isolated molecules, atoms numbered as in the SMILES, hydrogens last, ±0.1 kcal/mol)

### O=Cc1cccc(C(=O)NCO)c1

| conformer | shape | relative energy (kcal/mol) |
| --- | --- | --- |
| 1 | O1-C2-C3-C4 -179°; C6-C7-C8-O9 -17°; C7-C8-N10-C11 -176°; C8-N10-C11-O12 65°; N10-C11-O12-H21 -68°; hydrogen bond O12-H···O9 2.30 Å | 0.00 |
| 2 | O1-C2-C3-C4 0°; C6-C7-C8-O9 -160°; C7-C8-N10-C11 175°; C8-N10-C11-O12 -64°; N10-C11-O12-H21 69° | 0.35 |
| 3 | O1-C2-C3-C4 179°; C6-C7-C8-O9 157°; C7-C8-N10-C11 -175°; C8-N10-C11-O12 65°; N10-C11-O12-H21 -69° | 1.22 |

### CSC#C[C@@H]1[C@@H](Cl)[C@@H](C(=O)OB(O)O)CS[C@H]2CCCC[C@@]21O

| conformer | shape | relative energy (kcal/mol) |
| --- | --- | --- |
| 1 | C6-C8-C9-O10 -1°; C8-C9-O11-B12 180°; C9-O11-B12-O13 -180°; O11-B12-O13-H30 -180°; O11-B12-O14-H31 0°; S16 on C17 equatorial; O23 on C22 axial; C5 on C22 equatorial; hydrogen bond O14-H···O10 1.89 Å | 0.00 |
| 2 | C6-C8-C9-O10 128°; C8-C9-O11-B12 -180°; C9-O11-B12-O13 -180°; O11-B12-O13-H30 -180°; O11-B12-O14-H31 0°; S16 on C17 equatorial; O23 on C22 axial; C5 on C22 equatorial; hydrogen bond O14-H···O10 1.89 Å | 0.29 |
| 3 | C6-C8-C9-O10 -65°; C8-C9-O11-B12 -175°; C9-O11-B12-O13 -2°; O11-B12-O13-H30 0°; O11-B12-O14-H31 -2°; S16 on C17 equatorial; O23 on C22 axial; C5 on C22 equatorial; hydrogen bond O13-H···O10 1.90 Å | 5.88 |
| 4 | C6-C8-C9-O10 129°; C8-C9-O11-B12 -179°; C9-O11-B12-O13 -179°; O11-B12-O13-H30 -180°; O11-B12-O14-H31 0°; S16 on C17 equatorial; O23 on C22 axial; C5 on C22 equatorial; hydrogen bond O14-H···O10 1.89 Å | 7.07 |